Heats of reaction, computed (gas phase, 298.15 K, ±0.5 to 1.1 kcal/mol):

reaction	type	heat of reaction (kcal/mol)
C=CC1C(=O)NC1COC + O (water) → COCC1NC(=O)C1C(C)O	addition of water to the C=C bond	-14.9
C=CC1C(=O)NC1COC + ClCl (chlorine) → C=CC1C(=O)NC1(Cl)COC + Cl (hydrogen chloride)	chlorination of a saturated carbon	-30.8
C=CC1C(=O)NC1COC + ClCl (chlorine) → C=CC1C(=O)NC1C(Cl)OC + Cl (hydrogen chloride)	chlorination of a saturated carbon	-34.2
C=CC1C(=O)NC1COC + BrBr (bromine) → COCC1NC(=O)C1C(Br)CBr	addition of bromine to the C=C bond	-29.6
C=CC1C(=O)NC1COC + Cl (hydrogen chloride) → COCC1NC(=O)C1C(C)Cl	addition of hydrogen chloride to the C=C bond	-19.2
C=CC1C(=O)NC1COC + C=CC=C (1,3-butadiene) → COCC1NC(=O)C1C1CC=CCC1	Diels-Alder reaction with 1,3-butadiene	-41.1
C=CC1C(=O)NC1COC + O (water) → COCC1NC(=O)C1CCO	addition of water to the C=C bond	-12.0
C=CC1C(=O)NC1COC + C (methane) → C=CC1C(=O)NC1C + COC (dimethyl ether)	exchange of groups with methane	5.6
CSc1cnc(NC(C)=O)cn1 + OO (hydrogen peroxide) → CC(=O)Nc1cnc(S(C)=O)cn1 + O (water)	oxidation of the sulfur atom with hydrogen peroxide	-48.5
CSc1cnc(NC(C)=O)cn1 + O[N+](=O)[O-] (nitric acid) → CSc1cnc(NC(C)=O)c([N+](=O)[O-])n1 + O (water)	nitration of the aromatic ring with nitric acid	-22.9
CSc1cnc(NC(C)=O)cn1 + C (methane) → CC (ethane) + CSc1cnc(NC=O)cn1	exchange of groups with methane	9.0
CSc1cnc(NC(C)=O)cn1 + ClCl (chlorine) → CSc1cnc(NC(C)=O)c(Cl)n1 + Cl (hydrogen chloride)	chlorination of the aromatic ring	-27.0
CSc1cnc(NC(C)=O)cn1 + O (water) → CC(=O)O (acetic acid) + CSc1cnc(N)cn1	hydrolysis of the C(=O)-N bond	1.6
CSc1cnc(NC(C)=O)cn1 + ClCl (chlorine) → CC(=O)Nc1cnc(SCCl)cn1 + Cl (hydrogen chloride)	chlorination of a saturated carbon	-25.8
CSc1cnc(NC(C)=O)cn1 + O[N+](=O)[O-] (nitric acid) → CSc1ncc(NC(C)=O)nc1[N+](=O)[O-] + O (water)	nitration of the aromatic ring with nitric acid	-25.3
CSc1cnc(NC(C)=O)cn1 + ClCl (chlorine) → CSc1ncc(NC(C)=O)nc1Cl + Cl (hydrogen chloride)	chlorination of the aromatic ring	-30.3
CC(=O)Oc1ccc(Cc2ccccc2)nn1 + O (water) → CC(=O)O (acetic acid) + Oc1ccc(Cc2ccccc2)nn1	hydrolysis of the C(=O)-O bond	-7.5
CC(=O)Oc1ccc(Cc2ccccc2)nn1 + O[N+](=O)[O-] (nitric acid) → CC(=O)Oc1nnc(Cc2ccccc2)cc1[N+](=O)[O-] + O (water)	nitration of the aromatic ring with nitric acid	-23.2
CC(=O)Oc1ccc(Cc2ccccc2)nn1 + ClCl (chlorine) → CC(=O)Oc1ccc(Cc2ccccc2Cl)nn1 + Cl (hydrogen chloride)	chlorination of the aromatic ring	-29.9
CC(=O)Oc1ccc(Cc2ccccc2)nn1 + ClCl (chlorine) → CC(=O)Oc1nnc(Cc2ccccc2)cc1Cl + Cl (hydrogen chloride)	chlorination of the aromatic ring	-27.5
CC(=O)Oc1ccc(Cc2ccccc2)nn1 + ClCl (chlorine) → O=C(CCl)Oc1ccc(Cc2ccccc2)nn1 + Cl (hydrogen chloride)	chlorination of a saturated carbon	-22.4
CC(=O)Oc1ccc(Cc2ccccc2)nn1 + ClCl (chlorine) → CC(=O)Oc1ccc(C(Cl)c2ccccc2)nn1 + Cl (hydrogen chloride)	chlorination of a saturated carbon	-27.3
CC(=O)Oc1ccc(Cc2ccccc2)nn1 + C (methane) → CC(=O)Oc1ccc(C)nn1 + Cc1ccccc1 (toluene)	exchange of groups with methane	2.8
CC(=O)Oc1ccc(Cc2ccccc2)nn1 + O[N+](=O)[O-] (nitric acid) → CC(=O)Oc1cc([N+](=O)[O-])c(Cc2ccccc2)nn1 + O (water)	nitration of the aromatic ring with nitric acid	-23.9
c1ccc(-c2ccc3nc(C4CC4)[nH]c3c2)cc1 + ClCl (chlorine) → Clc1c(-c2ccccc2)ccc2nc(C3CC3)[nH]c12 + Cl (hydrogen chloride)	chlorination of the aromatic ring	-28.7
c1ccc(-c2ccc3nc(C4CC4)[nH]c3c2)cc1 + ClCl (chlorine) → Clc1cccc(-c2ccc3nc(C4CC4)[nH]c3c2)c1 + Cl (hydrogen chloride)	chlorination of the aromatic ring	-29.8
c1ccc(-c2ccc3nc(C4CC4)[nH]c3c2)cc1 + O[N+](=O)[O-] (nitric acid) → O=[N+]([O-])c1cc(-c2ccccc2)cc2[nH]c(C3CC3)nc12 + O (water)	nitration of the aromatic ring with nitric acid	-26.8
c1ccc(-c2ccc3nc(C4CC4)[nH]c3c2)cc1 + ClCl (chlorine) → ClC1(c2nc3ccc(-c4ccccc4)cc3[nH]2)CC1 + Cl (hydrogen chloride)	chlorination of a saturated carbon	-28.9
c1ccc(-c2ccc3nc(C4CC4)[nH]c3c2)cc1 + [H][H] (hydrogen) → CCCc1nc2ccc(-c3ccccc3)cc2[nH]1	opening of the three-membered ring with hydrogen	-35.0
c1ccc(-c2ccc3nc(C4CC4)[nH]c3c2)cc1 + O[N+](=O)[O-] (nitric acid) → O=[N+]([O-])c1cc2nc(C3CC3)[nH]c2cc1-c1ccccc1 + O (water)	nitration of the aromatic ring with nitric acid	-26.7
c1ccc(-c2ccc3nc(C4CC4)[nH]c3c2)cc1 + [H][H] (hydrogen) → CC(C)c1nc2ccc(-c3ccccc3)cc2[nH]1	opening of the three-membered ring with hydrogen	-36.0
c1ccc(-c2ccc3nc(C4CC4)[nH]c3c2)cc1 + ClCl (chlorine) → ClC1CC1c1nc2ccc(-c3ccccc3)cc2[nH]1 + Cl (hydrogen chloride)	chlorination of a saturated carbon	-28.0
CO[SiH2]CN + ClCl (chlorine) → CO[SiH2]C(N)Cl + Cl (hydrogen chloride)	chlorination of a saturated carbon	-34.6
CO[SiH2]CN + ClCl (chlorine) → NC[SiH2]OCCl + Cl (hydrogen chloride)	chlorination of a saturated carbon	-32.0
NCCCCCS + C (methane) → CCCCN + CCS	exchange of groups with methane	2.7
NCCCCCS + ClCl (chlorine) → NCCCC(Cl)CS + Cl (hydrogen chloride)	chlorination of a saturated carbon	-31.9
NCCCCCS + C (methane) → CCCN + CCCS	exchange of groups with methane	2.4
NCCCCCS + ClCl (chlorine) → NC(Cl)CCCCS + Cl (hydrogen chloride)	chlorination of a saturated carbon	-36.7